Proton affinities of CN(C)N1CCC(O)C1 (computed, isolated molecules, 298.15 K, ±0.5 kcal/mol)

ion formed: atom, proton affinity (kcal/mol)
- C[NH+](C)N1CCC(O)C1: N, 232.1
- CN(C)[NH+]1CCC(O)C1: N, 231.8